**Computed enthalpies of homolysis (isolated molecules, 298.15 K, some bonds left out, ±1.9 kJ/mol)**

C#CCC(C)(N)O

bond	radicals formed	enthalpy of homolysis (kJ/mol)
C-C	[C]#C + [CH2]C(C)(N)O	536
C-C	C#C[CH2] + C[C](N)O	322
C-C	C#CC[C](N)O + methyl radical, [CH3]	367
C-N	C#CC[C](C)O + amino radical, [NH2]	374
C-O	C#CC[C](C)N + hydroxyl radical, [OH]	402
C-H	[C]#CCC(C)(N)O + hydrogen atom, [H]	557
C-H	C#C[CH]C(C)(N)O + hydrogen atom, [H]	385
C-H	C#CCC([CH2])(N)O + hydrogen atom, [H]	435
N-H	C#CCC(C)([NH])O + hydrogen atom, [H]	431
O-H	C#CCC(C)(N)[O] + hydrogen atom, [H]	448

C#CCC(N)(O)CC

bond	radicals formed	enthalpy of homolysis (kJ/mol)
C-C	[C]#C + [CH2]C(N)(O)CC	535
C-C	C#C[CH2] + CC[C](N)O	320
C-N	C#CC[C](O)CC + amino radical, [NH2]	373
C-O	C#CC[C](N)CC + hydroxyl radical, [OH]	403
C-C	C#CC[C](N)O + ethyl radical, [CH2]C	361
C-C	C#CCC([CH2])(N)O + methyl radical, [CH3]	382
C-H	[C]#CCC(N)(O)CC + hydrogen atom, [H]	559
C-H	C#C[CH]C(N)(O)CC + hydrogen atom, [H]	382
N-H	C#CCC([NH])(O)CC + hydrogen atom, [H]	433
O-H	C#CCC(N)([O])CC + hydrogen atom, [H]	446
C-H	C#CCC(N)(O)[CH]C + hydrogen atom, [H]	420
C-H	C#CCC(N)(O)C[CH2] + hydrogen atom, [H]	424

C#CCC(N)(O)CCl

bond	radicals formed	enthalpy of homolysis (kJ/mol)
C-C	[C]#C + [CH2]C(N)(O)CCl	525
C-N	C#CC[C](O)CCl + amino radical, [NH2]	366
C-O	C#CC[C](N)CCl + hydroxyl radical, [OH]	384
C-C	C#CC[C](N)O + [CH2]Cl	355
C-Cl	C#CCC([CH2])(N)O + chlorine atom, [Cl]	358
C-H	[C]#CCC(N)(O)CCl + hydrogen atom, [H]	558
C-H	C#C[CH]C(N)(O)CCl + hydrogen atom, [H]	380
N-H	C#CCC([NH])(O)CCl + hydrogen atom, [H]	436
O-H	C#CCC(N)([O])CCl + hydrogen atom, [H]	449
C-H	C#CCC(N)(O)[CH]Cl + hydrogen atom, [H]	417